# Calculated bond strengths (isolated molecules, 298.15 K, ±0.5 kcal/mol)

## N#Cc1ccc(O)[nH]1

{"bond": "C-C", "radicals_formed": "[C]#N + Oc1cc[c][nH]1", "bond_dissociation_enthalpy_kcal_per_mol": 142.7}
{"bond": "C-O", "radicals_formed": "N#Cc1cc[c][nH]1 + [OH]", "bond_dissociation_enthalpy_kcal_per_mol": 116.7}
{"bond": "C-H", "radicals_formed": "N#Cc1[c]cc(O)[nH]1 + [H]", "bond_dissociation_enthalpy_kcal_per_mol": 120.4}
{"bond": "C-H", "radicals_formed": "N#Cc1c[c]c(O)[nH]1 + [H]", "bond_dissociation_enthalpy_kcal_per_mol": 120.9}
{"bond": "O-H", "radicals_formed": "N#Cc1ccc([O])[nH]1 + [H]", "bond_dissociation_enthalpy_kcal_per_mol": 70.8}
{"bond": "N-H", "radicals_formed": "N#CC1=CC=C(O)[N]1 + [H]", "bond_dissociation_enthalpy_kcal_per_mol": 82.1}

## NCc1ccc(N)[nH]1

{"bond": "C-N", "radicals_formed": "[NH2] + [CH2]c1ccc(N)[nH]1", "bond_dissociation_enthalpy_kcal_per_mol": 70.8}
{"bond": "C-C", "radicals_formed": "[CH2]N + Nc1cc[c][nH]1", "bond_dissociation_enthalpy_kcal_per_mol": 104.2}
{"bond": "C-N", "radicals_formed": "NCc1cc[c][nH]1 + [NH2]", "bond_dissociation_enthalpy_kcal_per_mol": 108.1}
{"bond": "N-H", "radicals_formed": "[NH]Cc1ccc(N)[nH]1 + [H]", "bond_dissociation_enthalpy_kcal_per_mol": 100.6}
{"bond": "C-H", "radicals_formed": "N[CH]c1ccc(N)[nH]1 + [H]", "bond_dissociation_enthalpy_kcal_per_mol": 82.3}
{"bond": "C-H", "radicals_formed": "NCc1[c]cc(N)[nH]1 + [H]", "bond_dissociation_enthalpy_kcal_per_mol": 118.8}
{"bond": "C-H", "radicals_formed": "NCc1c[c]c(N)[nH]1 + [H]", "bond_dissociation_enthalpy_kcal_per_mol": 119.4}
{"bond": "N-H", "radicals_formed": "[NH]c1ccc(CN)[nH]1 + [H]", "bond_dissociation_enthalpy_kcal_per_mol": 77.5}
{"bond": "N-H", "radicals_formed": "NCC1=CC=C(N)[N]1 + [H]", "bond_dissociation_enthalpy_kcal_per_mol": 77.9}